Computed reaction energies (gas phase, 298.15 K, ±3 kJ/mol)

reaction	type	reaction enthalpy (kJ/mol)	Gibbs energy of reaction (kJ/mol)
Fc1nc2ccccc2[nH]1 + O[N+](=O)[O-] = O=[N+]([O-])c1cccc2[nH]c(F)nc12 + O	nitration of the aromatic ring with nitric acid	-104.6	-99.1
Fc1nc2ccccc2[nH]1 + ClCl = Fc1nc2cc(Cl)ccc2[nH]1 + Cl	chlorination of the aromatic ring	-120.0	-118.1
Fc1nc2ccccc2[nH]1 + ClCl = Fc1nc2ccc(Cl)cc2[nH]1 + Cl	chlorination of the aromatic ring	-120.2	-118.3
Fc1nc2ccccc2[nH]1 + O[N+](=O)[O-] = O=[N+]([O-])c1cccc2nc(F)[nH]c12 + O	nitration of the aromatic ring with nitric acid	-136.7	-129.5
OB(O)n1cccc1Br + ClCl = OB(O)n1c(Cl)ccc1Br + Cl	chlorination of the aromatic ring	-94.5	-92.9
OB(O)n1cccc1Br + ClCl = OB(O)n1cc(Cl)cc1Br + Cl	chlorination of the aromatic ring	-113.4	-111.8
OB(O)n1cccc1Br + Cl = OB(O)n1cccc1Cl + Br	exchange of bromine for chlorine	-20.1	-19.0
OB(O)n1cccc1Br + O[N+](=O)[O-] = O=[N+]([O-])c1ccc(Br)n1B(O)O + O	nitration of the aromatic ring with nitric acid	-124.9	-118.3
NC1CNCO1 + ClCl = NC1OCNC1Cl + Cl	chlorination of a saturated carbon	-133.9	-131.4
NC1CNCO1 + ClCl = NC1CNC(Cl)O1 + Cl	chlorination of a saturated carbon	-156.2	-154.1